## Conformers of C=C(C)CC(=N)CN (computed, gas phase, atoms numbered as in the SMILES, hydrogens last, from a machine-learned potential, ±0.1 kcal/mol)

conformer	shape	ΔE (kcal/mol)
1	C1-C2-C4-C5 116°; C2-C4-C5-N6 116°; C4-C5-C7-N8 -173°; C5-C7-N8-H19 80°; hydrogen bond N6-H···N8 2.22 Å	0.00
2	C1-C2-C4-C5 -115°; C2-C4-C5-N6 -104°; C4-C5-C7-N8 -169°; C5-C7-N8-H19 -160°; hydrogen bond N6-H···N8 2.22 Å	0.13
3	C1-C2-C4-C5 -117°; C2-C4-C5-N6 -109°; C4-C5-C7-N8 -178°; C5-C7-N8-H19 61°	0.77
4	C1-C2-C4-C5 19°; C2-C4-C5-N6 -102°; C4-C5-C7-N8 -168°; C5-C7-N8-H19 -161°; hydrogen bond N6-H···N8 2.23 Å	0.98
5	C1-C2-C4-C5 13°; C2-C4-C5-N6 -96°; C4-C5-C7-N8 -173°; C5-C7-N8-H19 64°	1.20